Relaxed molecules: calculated positions (Å); atoms in no particular order

{"atoms": ["F", "F", "F", "C", "C", "F", "H", "O", "F", "C", "H", "C", "C", "H", "H", "H"],
 "positions": [[-2.56, 0.661, 0.309], [2.229, -0.302, -1.798], [-1.577, 2.485, 0.86], [-0.102, -0.959, 0.997], [0.212, 0.454, 0.633], [-2.177, 2.162, -1.186], [0.346, -0.935, -1.732], [-0.494, 1.043, -0.442], [1.672, -2.337, -1.245], [-1.684, 1.576, -0.112], [2.106, -0.659, 0.784], [1.274, -1.038, -1.174], [1.166, -0.624, 0.253], [-0.883, -1.438, 0.426], [0.505, 1.161, 1.394], [-0.033, -1.251, 2.032]]}

Bonds of each atom but hydrogen, with their lengths:
F1: C10 1.335
F2: C12 1.358
F3: C10 1.335
C4: C5 1.493, C13 1.508, H14 1.080, H16 1.078
C5: C4 1.493, O8 1.415, C13 1.489, H15 1.079
F6: C10 1.319
O8: C5 1.415, C10 1.345
F9: C12 1.360
C10: F1 1.335, F3 1.335, F6 1.319, O8 1.345
C12: F2 1.358, H7 1.088, F9 1.360, C13 1.490
C13: C4 1.508, C5 1.489, H11 1.080, C12 1.490

SMILES: FC(F)[C@@H]1C[C@@H]1OC(F)(F)F

Atoms in the order of the SMILES: F9, C12, F2, C13, C4, C5, O8, C10, F1, F3, F6

{"atoms": ["H", "H", "H", "C", "C", "Br", "H", "H", "H", "H", "O", "C", "H", "C", "C", "S", "H", "C", "C"],
 "positions": [[-1.797, 2.695, -1.502], [1.816, -3.061, -1.68], [-0.202, 0.762, 1.316], [1.686, -1.212, 1.039], [-1.783, 2.05, -0.626], [-2.111, -0.77, 0.954], [3.257, -2.774, 0.622], [0.274, 1.539, -0.972], [1.93, -0.804, 2.004], [-2.754, 1.567, -0.554], [0.624, -1.567, -0.892], [0.635, -0.842, 0.26], [-0.883, 0.384, -1.633], [-0.431, 0.154, 0.446], [1.687, -2.412, -0.833], [-1.592, 3.173, 0.788], [-2.065, 2.331, 1.715], [-0.669, 1.024, -0.775], [2.375, -2.239, 0.321]]}

Bonds of each atom but hydrogen, with their lengths:
C4: H9 1.076, C12 1.360, C19 1.430
C5: H1 1.088, H10 1.087, S16 1.816, C18 1.522
Br6: C14 1.983
O11: C12 1.361, C15 1.359
C12: C4 1.360, O11 1.361, C14 1.471
C14: H3 1.086, Br6 1.983, C12 1.471, C18 1.518
C15: H2 1.075, O11 1.359, C19 1.355
S16: C5 1.816, H17 1.339
C18: C5 1.522, H8 1.092, H13 1.092, C14 1.518
C19: C4 1.430, H7 1.075, C15 1.355

Aromatic bonds: C4:C12, C4:C19, O11:C12, O11:C15, C15:C19

SMILES: SCC[C@@H](Br)c1ccco1

Atoms in the order of the SMILES: S16, C5, C18, C14, Br6, C12, C4, C19, C15, O11